# Computed proton affinities (isolated molecules, 298.15 K, from a machine-learned potential, ±0.5 kcal/mol)

## CC(=O)Nc1cocc1C(N)=O

| ion formed | atom | proton affinity (kcal/mol) |
| --- | --- | --- |
| CC(=O)Nc1cocc1C(N)=[OH+] | O | 220.2 |
| CC(=[OH+])Nc1cocc1C(N)=O | O | 217.0 |

## CC(=O)Nc1cocc1C1CC1

| ion formed | atom | proton affinity (kcal/mol) |
| --- | --- | --- |
| CC(=[OH+])Nc1cocc1C1CC1 | O | 213.3 |

## CC(=O)Nc1cocc1C=O

| ion formed | atom | proton affinity (kcal/mol) |
| --- | --- | --- |
| CC(=[OH+])Nc1cocc1C=O | O | 211.1 |

## CC(=O)Nc1cocc1CO

| ion formed | atom | proton affinity (kcal/mol) |
| --- | --- | --- |
| CC(=[OH+])Nc1cocc1CO | O | 217.7 |

## CC(=O)Nc1cocc1F

| ion formed | atom | proton affinity (kcal/mol) |
| --- | --- | --- |
| CC(=[OH+])Nc1cocc1F | O | 206.5 |

## CC(=O)Nc1cocc1S

| ion formed | atom | proton affinity (kcal/mol) |
| --- | --- | --- |
| CC(=[OH+])Nc1cocc1S | O | 210.2 |

## CC(=O)Nc1cocc1[N+](=O)[O-]

| ion formed | atom | proton affinity (kcal/mol) |
| --- | --- | --- |
| CC(=[OH+])Nc1cocc1[N+](=O)[O-] | O | 204.8 |